A molecule relaxed and distorted, calculated positions (Å). Atoms in the order of the SMILES, hydrogens last

N=C(O)CB(O)O

Relaxed:
N1: at (-1.644, 0.929, 1.441)
C2: at (-1.120, 0.240, 0.519)
O3: at (-1.702, 0.267, -0.716)
C4: at (0.094, -0.628, 0.530)
B5: at (1.203, -0.225, -0.533)
O6: at (2.498, -0.479, -0.208)
O7: at (0.912, 0.320, -1.741)
H8: at (-1.125, 0.828, 2.305)
H9: at (-2.468, 0.849, -0.631)
H10: at (-0.223, -1.645, 0.275)
H11: at (0.517, -0.663, 1.531)
H12: at (3.094, -0.240, -0.923)
H13: at (-0.035, 0.449, -1.851)

0.171 eV higher:
N1: at (-1.644, 0.936, 1.435)
C2: at (-1.132, 0.273, 0.521)
O3: at (-1.725, 0.238, -0.721)
C4: at (0.107, -0.657, 0.519)
B5: at (1.209, -0.225, -0.529)
O6: at (2.508, -0.468, -0.196)
O7: at (0.886, 0.312, -1.742)
H8: at (-1.135, 0.844, 2.304)
H9: at (-2.452, 0.871, -0.627)
H10: at (-0.250, -1.635, 0.242)
H11: at (0.522, -0.624, 1.532)
H12: at (3.046, -0.239, -0.914)
H13: at (-0.038, 0.445, -1.891)